Calculated bond strengths (gas phase, 298.15 K, some bonds left out, machine-learned potential, ±2 kJ/mol)

**CNC(=O)CP(C)(C)=O**

bond: radicals formed, bond dissociation enthalpy (kJ/mol)
N-H: C[N]C(=O)CP(C)(C)=O + [H] (hydrogen atom), 458
C-H: [CH2]P(C)(=O)CC(=O)NC + [H] (hydrogen atom), 431
C-N: C[NH] + CP(C)(=O)C[C]=O, 424
C-N: [CH3] (methyl radical) + CP(C)(=O)CC([NH])=O, 406
C-H: CNC(=O)[CH]P(C)(C)=O + [H] (hydrogen atom), 406
C-H: [CH2]NC(=O)CP(C)(C)=O + [H] (hydrogen atom), 390
C-C: CN[C]=O + [CH2]P(C)(C)=O, 385
C-P: CNC(=O)C[P](C)=O + [CH3] (methyl radical), 366
C-P: [CH2]C(=O)NC + C[P](C)=O, 360

**O=C(OC=CBr)c1nnns1**

C-H: O=C(O[C]=CBr)c1nnns1 + [H] (hydrogen atom), 479
C-H: O=C(OC=[C]Br)c1nnns1 + [H] (hydrogen atom), 466
C-C: O=[C]OC=CBr + [c]1nnns1, 440
C-O: [O]C(=O)c1nnns1 + [CH]=CBr, 419
C-Br: [CH]=COC(=O)c1nnns1 + [Br] (bromine atom), 340
C-O: O=[C]c1nnns1 + [O]C=CBr, 302

**COC(COC(F)(F)F)=NCN**

C-F: COC(CO[C](F)F)=NCN + [F] (fluorine atom), 537
C-O: COC(C[O])=NCN + F[C](F)F, 435
N-H: COC(COC(F)(F)F)=NC[NH] + [H] (hydrogen atom), 423
C-H: [CH2]OC(COC(F)(F)F)=NCN + [H] (hydrogen atom), 416
C-O: C[O] (methoxy radical) + NCN=[C]COC(F)(F)F, 399
C-H: COC([CH]OC(F)(F)F)=NCN + [H] (hydrogen atom), 387
C-O: [CH2]C(=NCN)OC + [O]C(F)(F)F, 368
C-H: COC(COC(F)(F)F)=N[CH]N + [H] (hydrogen atom), 337
C-N: [CH2]N=C(COC(F)(F)F)OC + [NH2] (amino radical), 325
C-N: COC(=[N])COC(F)(F)F + [CH2]N, 323
C-O: [CH3] (methyl radical) + NCN=C([O])COC(F)(F)F, 303